## Reaction enthalpies from bond strengths (calculated, gas phase, 298.15 K, bond dissociation enthalpies in kJ/mol, from a machine-learned potential, ±2 kJ/mol)

C=C(C)C(N)C(=O)NC + methane (C) -> N-methylacetamide (CNC(C)=O) + C=C(C)CN: ΔH 27.3 kJ/mol
  broken: C-C in C=C(C)C(N)C(=O)NC 292.0, C-H in methane (C) 438.0
  formed: C-C in N-methylacetamide (CNC(C)=O) 368.9, C-H in C=C(C)CN 333.8

CC(C)(C)CCF + bromine (BrBr) -> FCBr + CC(C)(C)CBr: ΔH -21.3 kJ/mol
  broken: C-C in CC(C)(C)CCF 380.7, Br-Br in bromine (BrBr) 192.5
  formed: C-Br in FCBr 291.9, C-Br in CC(C)(C)CBr 302.6